**Isomers of C18H31NO2S, calculated (gas phase, 298.15 K, ±1.3 kJ/mol)**

{"isomer": "S[C@]12CCC[C@]1(O[C@@H]1CO[C@H]3CCCCC[C@H]3C1)CNCC2", "relative_enthalpy_kj_per_mol": 0}
{"isomer": "S[C@]12CCC[C@]1(O[C@@H]1CO[C@H]3CCCCC[C@@H]3C1)CNCC2", "relative_enthalpy_kj_per_mol": 2}
{"isomer": "S[C@]12CCC[C@]1(O[C@H]1CO[C@@H]3CCCCC[C@H]3C1)CNCC2", "relative_enthalpy_kj_per_mol": 12}
{"isomer": "S[C@]12CCC[C@]1(O[C@H]1CO[C@H]3CCCCC[C@H]3C1)CNCC2", "relative_enthalpy_kj_per_mol": 21}